Bond lengths and angles, calculated (gas phase, atoms numbered as in the SMILES, hydrogens last)

O=C(NCO[C@@]12CCCN[C@@H]1CCC2)[C@]12CCO[C@@H]1SCSC2

{"bond": "O1=C2", "length_angstrom": 1.218}
{"bond": "C2-N3", "length_angstrom": 1.356}
{"bond": "N3-C4", "length_angstrom": 1.427}
{"bond": "C4-O5", "length_angstrom": 1.416}
{"bond": "O5-C6", "length_angstrom": 1.435}
{"bond": "C6-C7", "length_angstrom": 1.524}
{"bond": "C7-C8", "length_angstrom": 1.526}
{"bond": "C8-C9", "length_angstrom": 1.519}
{"bond": "C9-N10", "length_angstrom": 1.457}
{"bond": "N10-C11", "length_angstrom": 1.458}
{"bond": "C11-C12", "length_angstrom": 1.525}
{"bond": "C12-C13", "length_angstrom": 1.546}
{"bond": "C13-C14", "length_angstrom": 1.541}
{"bond": "C2-C15", "length_angstrom": 1.537}
{"bond": "C15-C16", "length_angstrom": 1.543}
{"bond": "C16-C17", "length_angstrom": 1.535}
{"bond": "C17-O18", "length_angstrom": 1.448}
{"bond": "O18-C19", "length_angstrom": 1.411}
{"bond": "C19-S20", "length_angstrom": 1.802}
{"bond": "S20-C21", "length_angstrom": 1.812}
{"bond": "C21-S22", "length_angstrom": 1.801}
{"bond": "S22-C23", "length_angstrom": 1.811}
{"bond": "C11-C6", "length_angstrom": 1.533}
{"bond": "C19-C15", "length_angstrom": 1.529}
{"bond": "C14-C6", "length_angstrom": 1.530}
{"bond": "C23-C15", "length_angstrom": 1.519}
{"bond": "N3-H24", "length_angstrom": 1.008}
{"bond": "C4-H25", "length_angstrom": 1.091}
{"bond": "C4-H26", "length_angstrom": 1.088}
{"bond": "C7-H27", "length_angstrom": 1.094}
{"bond": "C7-H28", "length_angstrom": 1.092}
{"bond": "C8-H29", "length_angstrom": 1.091}
{"bond": "C8-H30", "length_angstrom": 1.091}
{"bond": "C9-H31", "length_angstrom": 1.089}
{"bond": "C9-H32", "length_angstrom": 1.101}
{"bond": "N10-H33", "length_angstrom": 1.011}
{"bond": "C11-H34", "length_angstrom": 1.099}
{"bond": "C12-H35", "length_angstrom": 1.090}
{"bond": "C12-H36", "length_angstrom": 1.088}
{"bond": "C13-H37", "length_angstrom": 1.088}
{"bond": "C13-H38", "length_angstrom": 1.089}
{"bond": "C14-H39", "length_angstrom": 1.089}
{"bond": "C14-H40", "length_angstrom": 1.088}
{"bond": "C16-H41", "length_angstrom": 1.087}
{"bond": "C16-H42", "length_angstrom": 1.091}
{"bond": "C17-H43", "length_angstrom": 1.089}
{"bond": "C17-H44", "length_angstrom": 1.089}
{"bond": "C19-H45", "length_angstrom": 1.100}
{"bond": "C21-H46", "length_angstrom": 1.091}
{"bond": "C21-H47", "length_angstrom": 1.087}
{"bond": "C23-H48", "length_angstrom": 1.092}
{"bond": "C23-H49", "length_angstrom": 1.087}

{"angle": "O1-C2-N3", "value_degrees": 123.5}
{"angle": "O1-C2-C15", "value_degrees": 119.6}
{"angle": "N3-C2-C15", "value_degrees": 116.8}
{"angle": "C2-N3-C4", "value_degrees": 121.6}
{"angle": "N3-C4-O5", "value_degrees": 107.5}
{"angle": "C4-O5-C6", "value_degrees": 115.8}
{"angle": "O5-C6-C7", "value_degrees": 111.3}
{"angle": "O5-C6-C11", "value_degrees": 103.4}
{"angle": "O5-C6-C14", "value_degrees": 109.7}
{"angle": "C7-C6-C11", "value_degrees": 112.6}
{"angle": "C7-C6-C14", "value_degrees": 116.3}
{"angle": "C11-C6-C14", "value_degrees": 102.5}
{"angle": "C6-C7-C8", "value_degrees": 112.3}
{"angle": "C7-C8-C9", "value_degrees": 110.3}

O=C(NCO[C@@]12CCCN[C@H]1CCC2)[C@@]12CCO[C@@H]1SCSC2

{"bond": "O1=C2", "length_angstrom": 1.219}
{"bond": "C2-N3", "length_angstrom": 1.354}
{"bond": "N3-C4", "length_angstrom": 1.440}
{"bond": "C4-O5", "length_angstrom": 1.404}
{"bond": "O5-C6", "length_angstrom": 1.437}
{"bond": "C6-C7", "length_angstrom": 1.519}
{"bond": "C7-C8", "length_angstrom": 1.531}
{"bond": "C8-C9", "length_angstrom": 1.533}
{"bond": "C9-N10", "length_angstrom": 1.465}
{"bond": "N10-C11", "length_angstrom": 1.446}
{"bond": "C11-C12", "length_angstrom": 1.526}
{"bond": "C12-C13", "length_angstrom": 1.551}
{"bond": "C13-C14", "length_angstrom": 1.544}
{"bond": "C2-C15", "length_angstrom": 1.533}
{"bond": "C15-C16", "length_angstrom": 1.534}
{"bond": "C16-C17", "length_angstrom": 1.533}
{"bond": "C17-O18", "length_angstrom": 1.435}
{"bond": "O18-C19", "length_angstrom": 1.415}
{"bond": "C19-S20", "length_angstrom": 1.792}
{"bond": "S20-C21", "length_angstrom": 1.798}
{"bond": "C21-S22", "length_angstrom": 1.800}
{"bond": "S22-C23", "length_angstrom": 1.811}
{"bond": "C11-C6", "length_angstrom": 1.536}
{"bond": "C19-C15", "length_angstrom": 1.544}
{"bond": "C14-C6", "length_angstrom": 1.523}
{"bond": "C23-C15", "length_angstrom": 1.539}
{"bond": "N3-H24", "length_angstrom": 1.009}
{"bond": "C4-H25", "length_angstrom": 1.090}
{"bond": "C4-H26", "length_angstrom": 1.086}
{"bond": "C7-H27", "length_angstrom": 1.093}
{"bond": "C7-H28", "length_angstrom": 1.092}
{"bond": "C8-H29", "length_angstrom": 1.092}
{"bond": "C8-H30", "length_angstrom": 1.092}
{"bond": "C9-H31", "length_angstrom": 1.094}
{"bond": "C9-H32", "length_angstrom": 1.090}
{"bond": "N10-H33", "length_angstrom": 1.015}
{"bond": "C11-H34", "length_angstrom": 1.096}
{"bond": "C12-H35", "length_angstrom": 1.089}
{"bond": "C12-H36", "length_angstrom": 1.088}
{"bond": "C13-H37", "length_angstrom": 1.089}
{"bond": "C13-H38", "length_angstrom": 1.089}
{"bond": "C14-H39", "length_angstrom": 1.088}
{"bond": "C14-H40", "length_angstrom": 1.092}
{"bond": "C16-H41", "length_angstrom": 1.086}
{"bond": "C16-H42", "length_angstrom": 1.089}
{"bond": "C17-H43", "length_angstrom": 1.090}
{"bond": "C17-H44", "length_angstrom": 1.090}
{"bond": "C19-H45", "length_angstrom": 1.097}
{"bond": "C21-H46", "length_angstrom": 1.087}
{"bond": "C21-H47", "length_angstrom": 1.089}
{"bond": "C23-H48", "length_angstrom": 1.091}
{"bond": "C23-H49", "length_angstrom": 1.090}

{"angle": "O1-C2-N3", "value_degrees": 122.8}
{"angle": "O1-C2-C15", "value_degrees": 121.2}
{"angle": "N3-C2-C15", "value_degrees": 116.0}
{"angle": "C2-N3-C4", "value_degrees": 121.3}
{"angle": "N3-C4-O5", "value_degrees": 114.0}
{"angle": "C4-O5-C6", "value_degrees": 118.5}
{"angle": "O5-C6-C7", "value_degrees": 111.4}
{"angle": "O5-C6-C11", "value_degrees": 103.3}
{"angle": "O5-C6-C14", "value_degrees": 111.8}
{"angle": "C7-C6-C11", "value_degrees": 109.2}
{"angle": "C7-C6-C14", "value_degrees": 118.9}
{"angle": "C11-C6-C14", "value_degrees": 100.5}
{"angle": "C6-C7-C8", "value_degrees": 109.2}
{"angle": "C7-C8-C9", "value_degrees": 111.6}

N[C@@H]1N[C@@H]2C[C@@H]3NCCCC[C@]32S1

{"bond": "N1-C2", "length_angstrom": 1.445}
{"bond": "C2-N3", "length_angstrom": 1.450}
{"bond": "N3-C4", "length_angstrom": 1.443}
{"bond": "C4-C5", "length_angstrom": 1.561}
{"bond": "C5-C6", "length_angstrom": 1.534}
{"bond": "C6-N7", "length_angstrom": 1.434}
{"bond": "N7-C8", "length_angstrom": 1.461}
{"bond": "C8-C9", "length_angstrom": 1.539}
{"bond": "C9-C10", "length_angstrom": 1.537}
{"bond": "C10-C11", "length_angstrom": 1.540}
{"bond": "C11-C12", "length_angstrom": 1.520}
{"bond": "C12-S13", "length_angstrom": 1.825}
{"bond": "S13-C2", "length_angstrom": 1.850}
{"bond": "C12-C4", "length_angstrom": 1.541}
{"bond": "C12-C6", "length_angstrom": 1.559}
{"bond": "N1-H14", "length_angstrom": 1.011}
{"bond": "N1-H15", "length_angstrom": 1.012}
{"bond": "C2-H16", "length_angstrom": 1.089}
{"bond": "N3-H17", "length_angstrom": 1.012}
{"bond": "C4-H18", "length_angstrom": 1.091}
{"bond": "C5-H19", "length_angstrom": 1.089}
{"bond": "C5-H20", "length_angstrom": 1.087}
{"bond": "C6-H21", "length_angstrom": 1.094}
{"bond": "N7-H22", "length_angstrom": 1.015}
{"bond": "C8-H23", "length_angstrom": 1.094}
{"bond": "C8-H24", "length_angstrom": 1.090}
{"bond": "C9-H25", "length_angstrom": 1.094}
{"bond": "C9-H26", "length_angstrom": 1.093}
{"bond": "C10-H27", "length_angstrom": 1.091}
{"bond": "C10-H28", "length_angstrom": 1.093}
{"bond": "C11-H29", "length_angstrom": 1.089}
{"bond": "C11-H30", "length_angstrom": 1.093}

{"angle": "N1-C2-N3", "value_degrees": 113.0}
{"angle": "N1-C2-S13", "value_degrees": 115.7}
{"angle": "N3-C2-S13", "value_degrees": 105.0}
{"angle": "C2-N3-C4", "value_degrees": 113.0}
{"angle": "N3-C4-C5", "value_degrees": 123.0}
{"angle": "N3-C4-C12", "value_degrees": 111.1}
{"angle": "C5-C4-C12", "value_degrees": 89.1}
{"angle": "C4-C5-C6", "value_degrees": 87.8}
{"angle": "C5-C6-N7", "value_degrees": 120.0}
{"angle": "C5-C6-C12", "value_degrees": 89.4}
{"angle": "N7-C6-C12", "value_degrees": 120.6}
{"angle": "C6-N7-C8", "value_degrees": 112.1}
{"angle": "N7-C8-C9", "value_degrees": 118.0}
{"angle": "C8-C9-C10", "value_degrees": 115.1}

N[C@@H]1N[C@@H]2C[C@H]3NCCCC[C@@]32S1

{"bond": "N1-C2", "length_angstrom": 1.424}
{"bond": "C2-N3", "length_angstrom": 1.456}
{"bond": "N3-C4", "length_angstrom": 1.443}
{"bond": "C4-C5", "length_angstrom": 1.534}
{"bond": "C5-C6", "length_angstrom": 1.570}
{"bond": "C6-N7", "length_angstrom": 1.432}
{"bond": "N7-C8", "length_angstrom": 1.486}
{"bond": "C8-C9", "length_angstrom": 1.543}
{"bond": "C9-C10", "length_angstrom": 1.553}
{"bond": "C10-C11", "length_angstrom": 1.547}
{"bond": "C11-C12", "length_angstrom": 1.522}
{"bond": "C12-S13", "length_angstrom": 1.813}
{"bond": "S13-C2", "length_angstrom": 1.989}
{"bond": "C12-C4", "length_angstrom": 1.524}
{"bond": "C12-C6", "length_angstrom": 1.583}
{"bond": "N1-H14", "length_angstrom": 1.009}
{"bond": "N1-H15", "length_angstrom": 1.012}
{"bond": "C2-H16", "length_angstrom": 1.086}
{"bond": "N3-H17", "length_angstrom": 1.015}
{"bond": "C4-H18", "length_angstrom": 1.093}
{"bond": "C5-H19", "length_angstrom": 1.086}
{"bond": "C5-H20", "length_angstrom": 1.088}
{"bond": "C6-H21", "length_angstrom": 1.083}
{"bond": "N7-H22", "length_angstrom": 1.014}
{"bond": "C8-H23", "length_angstrom": 1.096}
{"bond": "C8-H24", "length_angstrom": 1.089}
{"bond": "C9-H25", "length_angstrom": 1.092}
{"bond": "C9-H26", "length_angstrom": 1.092}
{"bond": "C10-H27", "length_angstrom": 1.093}
{"bond": "C10-H28", "length_angstrom": 1.092}
{"bond": "C11-H29", "length_angstrom": 1.094}
{"bond": "C11-H30", "length_angstrom": 1.092}

{"angle": "N1-C2-N3", "value_degrees": 111.6}
{"angle": "N1-C2-S13", "value_degrees": 113.6}
{"angle": "N3-C2-S13", "value_degrees": 108.4}
{"angle": "C2-N3-C4", "value_degrees": 102.9}
{"angle": "N3-C4-C5", "value_degrees": 139.1}
{"angle": "N3-C4-C12", "value_degrees": 111.5}
{"angle": "C5-C4-C12", "value_degrees": 93.4}
{"angle": "C4-C5-C6", "value_degrees": 85.6}
{"angle": "C5-C6-N7", "value_degrees": 127.9}
{"angle": "C5-C6-C12", "value_degrees": 89.8}
{"angle": "N7-C6-C12", "value_degrees": 119.4}
{"angle": "C6-N7-C8", "value_degrees": 105.4}
{"angle": "N7-C8-C9", "value_degrees": 114.5}
{"angle": "C8-C9-C10", "value_degrees": 118.9}

N[C@@H]1N[C@H]2C[C@@H]3NCCCC[C@@]32S1

{"bond": "N1-C2", "length_angstrom": 1.430}
{"bond": "C2-N3", "length_angstrom": 1.454}
{"bond": "N3-C4", "length_angstrom": 1.449}
{"bond": "C4-C5", "length_angstrom": 1.543}
{"bond": "C5-C6", "length_angstrom": 1.541}
{"bond": "C6-N7", "length_angstrom": 1.439}
{"bond": "N7-C8", "length_angstrom": 1.460}
{"bond": "C8-C9", "length_angstrom": 1.527}
{"bond": "C9-C10", "length_angstrom": 1.526}
{"bond": "C10-C11", "length_angstrom": 1.530}
{"bond": "C11-C12", "length_angstrom": 1.515}
{"bond": "C12-S13", "length_angstrom": 1.805}
{"bond": "S13-C2", "length_angstrom": 1.846}
{"bond": "C12-C4", "length_angstrom": 1.577}
{"bond": "C12-C6", "length_angstrom": 1.573}
{"bond": "N1-H14", "length_angstrom": 1.012}
{"bond": "N1-H15", "length_angstrom": 1.011}
{"bond": "C2-H16", "length_angstrom": 1.090}
{"bond": "N3-H17", "length_angstrom": 1.015}
{"bond": "C4-H18", "length_angstrom": 1.089}
{"bond": "C5-H19", "length_angstrom": 1.088}
{"bond": "C5-H20", "length_angstrom": 1.090}
{"bond": "C6-H21", "length_angstrom": 1.091}
{"bond": "N7-H22", "length_angstrom": 1.012}
{"bond": "C8-H23", "length_angstrom": 1.093}
{"bond": "C8-H24", "length_angstrom": 1.092}
{"bond": "C9-H25", "length_angstrom": 1.093}
{"bond": "C9-H26", "length_angstrom": 1.095}
{"bond": "C10-H27", "length_angstrom": 1.092}
{"bond": "C10-H28", "length_angstrom": 1.094}
{"bond": "C11-H29", "length_angstrom": 1.092}
{"bond": "C11-H30", "length_angstrom": 1.096}

{"angle": "N1-C2-N3", "value_degrees": 115.8}
{"angle": "N1-C2-S13", "value_degrees": 109.0}
{"angle": "N3-C2-S13", "value_degrees": 106.7}
{"angle": "C2-N3-C4", "value_degrees": 108.8}
{"angle": "N3-C4-C5", "value_degrees": 115.8}
{"angle": "N3-C4-C12", "value_degrees": 112.2}
{"angle": "C5-C4-C12", "value_degrees": 89.5}
{"angle": "C4-C5-C6", "value_degrees": 91.5}
{"angle": "C5-C6-N7", "value_degrees": 114.9}
{"angle": "C5-C6-C12", "value_degrees": 89.7}
{"angle": "N7-C6-C12", "value_degrees": 120.6}
{"angle": "C6-N7-C8", "value_degrees": 114.7}
{"angle": "N7-C8-C9", "value_degrees": 115.7}
{"angle": "C8-C9-C10", "value_degrees": 116.2}

OCC[C@@H]1CC[C@@H](CO)[C@@H]2CCC[C@@H]12

{"bond": "O1-C2", "length_angstrom": 1.424}
{"bond": "C2-C3", "length_angstrom": 1.513}
{"bond": "C3-C4", "length_angstrom": 1.527}
{"bond": "C4-C5", "length_angstrom": 1.531}
{"bond": "C5-C6", "length_angstrom": 1.527}
{"bond": "C6-C7", "length_angstrom": 1.529}
{"bond": "C7-C8", "length_angstrom": 1.514}
{"bond": "C8-O9", "length_angstrom": 1.423}
{"bond": "C7-C10", "length_angstrom": 1.520}
{"bond": "C10-C11", "length_angstrom": 1.527}
{"bond": "C11-C12", "length_angstrom": 1.548}
{"bond": "C12-C13", "length_angstrom": 1.548}
{"bond": "C13-C14", "length_angstrom": 1.527}
{"bond": "C14-C4", "length_angstrom": 1.521}
{"bond": "C14-C10", "length_angstrom": 1.527}
{"bond": "O1-H15", "length_angstrom": 0.958}
{"bond": "C2-H16", "length_angstrom": 1.093}
{"bond": "C2-H17", "length_angstrom": 1.093}
{"bond": "C3-H18", "length_angstrom": 1.095}
{"bond": "C3-H19", "length_angstrom": 1.092}
{"bond": "C4-H20", "length_angstrom": 1.095}
{"bond": "C5-H21", "length_angstrom": 1.096}
{"bond": "C5-H22", "length_angstrom": 1.091}
{"bond": "C6-H23", "length_angstrom": 1.096}
{"bond": "C6-H24", "length_angstrom": 1.089}
{"bond": "C7-H25", "length_angstrom": 1.097}
{"bond": "C8-H26", "length_angstrom": 1.096}
{"bond": "C8-H27", "length_angstrom": 1.094}
{"bond": "O9-H28", "length_angstrom": 0.958}
{"bond": "C10-H29", "length_angstrom": 1.100}
{"bond": "C11-H30", "length_angstrom": 1.089}
{"bond": "C11-H31", "length_angstrom": 1.093}
{"bond": "C12-H32", "length_angstrom": 1.089}
{"bond": "C12-H33", "length_angstrom": 1.089}
{"bond": "C13-H34", "length_angstrom": 1.093}
{"bond": "C13-H35", "length_angstrom": 1.089}
{"bond": "C14-H36", "length_angstrom": 1.100}

{"angle": "O1-C2-C3", "value_degrees": 108.0}
{"angle": "C2-C3-C4", "value_degrees": 114.5}
{"angle": "C3-C4-C5", "value_degrees": 112.5}
{"angle": "C3-C4-C14", "value_degrees": 111.3}
{"angle": "C5-C4-C14", "value_degrees": 108.5}
{"angle": "C4-C5-C6", "value_degrees": 112.8}
{"angle": "C5-C6-C7", "value_degrees": 112.6}
{"angle": "C6-C7-C8", "value_degrees": 111.5}
{"angle": "C6-C7-C10", "value_degrees": 108.7}
{"angle": "C8-C7-C10", "value_degrees": 111.7}
{"angle": "C7-C8-O9", "value_degrees": 108.5}
{"angle": "C7-C10-C11", "value_degrees": 118.3}
{"angle": "C7-C10-C14", "value_degrees": 111.4}
{"angle": "C11-C10-C14", "value_degrees": 102.6}